Vibrations of FC=C=CCc1ccc(Cl)cc1, C10H8ClF (calculated, isolated molecules, harmonic):

Frequencies (harmonic, cm-1): 19, 23, 80, 117, 175, 189, 248, 304, 329, 360, 414, 432, 492, 544, 612, 642, 667, 727, 777, 821, 842, 849, 872, 926, 962, 984, 1013, 1036, 1077, 1120, 1122, 1188, 1198, 1203, 1227, 1296, 1314, 1338, 1348, 1438, 1456, 1484, 1531, 1622, 1647, 2038, 3049, 3100, 3142, 3180, 3180, 3213, 3214, 3223
Zero-point energy: 93.5 kcal/mol
Entropy at 298.15 K (vibrations below 60 cm^-1 counted as 60): 443.3 J/(mol K)
Rotational constants (GHz): 2.052, 0.295, 0.263